Bond lengths and angles, calculated (isolated molecules, atoms numbered as in the SMILES, hydrogens last):

**CSC1(S(=O)(=O)CN(C)[C@@]2(CCl)C[C@H](N)CO2)CCCCC1**

| bond | length (Å) |
| --- | --- |
| C1-S2 | 1.803 |
| S2-C3 | 1.816 |
| C3-S4 | 1.826 |
| S4=O5 | 1.443 |
| S4=O6 | 1.442 |
| S4-C7 | 1.821 |
| C7-N8 | 1.431 |
| N8-C9 | 1.458 |
| N8-C10 | 1.459 |
| C10-C11 | 1.529 |
| C11-Cl12 | 1.788 |
| C10-C13 | 1.537 |
| C13-C14 | 1.527 |
| C14-N15 | 1.462 |
| C14-C16 | 1.517 |
| C16-O17 | 1.421 |
| C3-C18 | 1.537 |
| C18-C19 | 1.527 |
| C19-C20 | 1.523 |
| C20-C21 | 1.524 |
| C21-C22 | 1.524 |
| C22-C3 | 1.535 |
| O17-C10 | 1.426 |

| angle | value (degrees) |
| --- | --- |
| C1-S2-C3 | 104.0 |
| S2-C3-S4 | 109.7 |
| S2-C3-C18 | 108.3 |
| S2-C3-C22 | 113.8 |
| S4-C3-C18 | 110.0 |
| S4-C3-C22 | 104.8 |
| C18-C3-C22 | 110.1 |
| C3-S4-O5 | 106.8 |
| C3-S4-O6 | 107.6 |
| C3-S4-C7 | 110.5 |
| O5-S4-O6 | 118.7 |
| O5-S4-C7 | 108.7 |
| O6-S4-C7 | 104.5 |
| S4-C7-N8 | 116.0 |

**CONC(=S)NC(=O)OC**

| bond | length (Å) |
| --- | --- |
| C1-O2 | 1.430 |
| O2-N3 | 1.375 |
| N3-C4 | 1.340 |
| C4=S5 | 1.648 |
| C4-N6 | 1.395 |
| N6-C7 | 1.369 |
| C7=O8 | 1.212 |
| C7-O9 | 1.335 |
| O9-C10 | 1.434 |

| angle | value (degrees) |
| --- | --- |
| C1-O2-N3 | 109.8 |
| O2-N3-C4 | 119.3 |
| N3-C4-S5 | 126.3 |
| N3-C4-N6 | 114.2 |
| S5-C4-N6 | 119.5 |
| C4-N6-C7 | 128.1 |
| N6-C7-O8 | 125.9 |
| N6-C7-O9 | 109.5 |
| O8-C7-O9 | 124.6 |
| C7-O9-C10 | 114.2 |

**N#C[C@@]1(C(F)F)[C@H]2CCSC[C@@H]21**

| bond | length (Å) |
| --- | --- |
| N1#C2 | 1.157 |
| C2-C3 | 1.443 |
| C3-C4 | 1.507 |
| C4-F5 | 1.354 |
| C4-F6 | 1.356 |
| C3-C7 | 1.512 |
| C7-C8 | 1.498 |
| C8-C9 | 1.549 |
| C9-S10 | 1.841 |
| S10-C11 | 1.849 |
| C11-C12 | 1.497 |
| C12-C3 | 1.531 |
| C12-C7 | 1.487 |

| angle | value (degrees) |
| --- | --- |
| N1-C2-C3 | 179.6 |
| C2-C3-C4 | 113.0 |
| C2-C3-C7 | 120.2 |
| C2-C3-C12 | 114.5 |
| C4-C3-C7 | 117.4 |
| C4-C3-C12 | 123.3 |
| C7-C3-C12 | 58.5 |
| C3-C4-F5 | 110.0 |
| C3-C4-F6 | 110.2 |
| F5-C4-F6 | 107.2 |
| C3-C7-C8 | 138.2 |
| C3-C7-C12 | 61.4 |
| C8-C7-C12 | 111.9 |
| C7-C8-C9 | 101.4 |

**CCc1ccncc1OC**

| bond | length (Å) |
| --- | --- |
| C1-C2 | 1.529 |
| C2-C3 | 1.500 |
| C3:C4 | 1.386 |
| C4:C5 | 1.392 |
| C5:N6 | 1.329 |
| N6:C7 | 1.339 |
| C7:C8 | 1.392 |
| C8-O9 | 1.360 |
| O9-C10 | 1.416 |
| C8:C3 | 1.401 |

| angle | value (degrees) |
| --- | --- |
| C1-C2-C3 | 111.7 |
| C2-C3-C4 | 122.4 |
| C2-C3-C8 | 120.9 |
| C4-C3-C8 | 116.6 |
| C3-C4-C5 | 120.1 |
| C4-C5-N6 | 123.1 |
| C5-N6-C7 | 117.4 |
| N6-C7-C8 | 123.2 |
| C7-C8-O9 | 124.3 |
| C7-C8-C3 | 119.4 |
| O9-C8-C3 | 116.2 |
| C8-O9-C10 | 116.9 |

**CCOc1snnc1OC(F)(F)F**

| bond | length (Å) |
| --- | --- |
| C1-C2 | 1.505 |
| C2-O3 | 1.437 |
| O3-C4 | 1.327 |
| C4:S5 | 1.705 |
| S5:N6 | 1.702 |
| N6:N7 | 1.286 |
| N7:C8 | 1.347 |
| C8-O9 | 1.371 |
| O9-C10 | 1.359 |
| C10-F11 | 1.332 |
| C10-F12 | 1.316 |
| C10-F13 | 1.325 |
| C8:C4 | 1.377 |

| angle | value (degrees) |
| --- | --- |
| C1-C2-O3 | 107.5 |
| C2-O3-C4 | 115.8 |
| O3-C4-S5 | 128.5 |
| O3-C4-C8 | 124.8 |
| S5-C4-C8 | 106.7 |
| C4-S5-N6 | 92.5 |
| S5-N6-N7 | 111.4 |
| N6-N7-C8 | 114.0 |
| N7-C8-O9 | 120.4 |
| N7-C8-C4 | 115.4 |
| O9-C8-C4 | 124.1 |
| C8-O9-C10 | 115.4 |
| O9-C10-F11 | 111.8 |
| O9-C10-F12 | 107.3 |